Bond dissociation enthalpies of NC(=O)NC(Oc1ccccc1)C(=O)O, computed (isolated molecules, 298.15 K, ±0.03 eV)

| bond | radicals formed | bond dissociation enthalpy (eV) |
| --- | --- | --- |
| C-N | [NH2] + O=[C]NC(Oc1ccccc1)C(=O)O | 4.297 |
| C-N | N[C]=O + [NH]C(Oc1ccccc1)C(=O)O | 4.141 |
| C-N | [NH]C(N)=O + O=C(O)[CH]Oc1ccccc1 | 3.654 |
| C-O | NC(=O)N[CH]C(=O)O + [O]c1ccccc1 | 2.184 |
| C-O | NC(=O)NC([O])C(=O)O + [c]1ccccc1 | 4.415 |
| C-C | NC(=O)N[CH]Oc1ccccc1 + O=[C]O | 3.720 |
| C-O | NC(=O)NC([C]=O)Oc1ccccc1 + [OH] | 4.778 |
| N-H | [NH]C(=O)NC(Oc1ccccc1)C(=O)O + [H] | 4.759 |
| N-H | NC(=O)[N]C(Oc1ccccc1)C(=O)O + [H] | 4.573 |
| C-H | NC(=O)N[C](Oc1ccccc1)C(=O)O + [H] | 3.725 |
| C-H | NC(=O)NC(Oc1[c]cccc1)C(=O)O + [H] | 4.915 |
| C-H | NC(=O)NC(Oc1c[c]ccc1)C(=O)O + [H] | 4.883 |
| C-H | NC(=O)NC(Oc1cc[c]cc1)C(=O)O + [H] | 4.910 |
| O-H | NC(=O)NC(Oc1ccccc1)C([O])=O + [H] | 4.797 |